Enthalpies of homolysis (calculated, isolated molecules, 298.15 K, some bonds left out, from a machine-learned potential, ±0.6 kcal/mol)

**O=C(O)c1cnoc1C(=O)Nc1ccno1**

bond	radicals formed	enthalpy of homolysis (kcal/mol)
C-O	O=[C]c1cnoc1C(=O)Nc1ccno1 + hydroxyl radical ([OH])	113.3
C-C	O=[C]O + O=C(Nc1ccno1)c1[c]cno1	115.1
C-C	O=C(O)c1[c]onc1 + O=[C]Nc1ccno1	108.9
C-N	O=[C]c1oncc1C(=O)O + [NH]c1ccno1	85.4
C-N	[NH]C(=O)c1oncc1C(=O)O + [c]1ccno1	123.2
O-H	[O]C(=O)c1cnoc1C(=O)Nc1ccno1 + hydrogen atom ([H])	114.8
C-H	O=C(O)c1[c]noc1C(=O)Nc1ccno1 + hydrogen atom ([H])	119.0
N-H	O=C(O)c1cnoc1C(=O)[N]c1ccno1 + hydrogen atom ([H])	98.1
C-H	O=C(O)c1cnoc1C(=O)Nc1[c]cno1 + hydrogen atom ([H])	123.1
C-H	O=C(O)c1cnoc1C(=O)Nc1c[c]no1 + hydrogen atom ([H])	117.1

**COC(=O)C(N)Cc1ccc(Cl)cc1**

bond	radicals formed	enthalpy of homolysis (kcal/mol)
C-O	methoxy radical (C[O]) + NC([C]=O)Cc1ccc(Cl)cc1	99.8
C-C	CO[C]=O + N[CH]Cc1ccc(Cl)cc1	86.6
C-N	COC(=O)[CH]Cc1ccc(Cl)cc1 + amino radical ([NH2])	81.2
C-C	COC(=O)[CH]N + [CH2]c1ccc(Cl)cc1	59.4
C-C	[CH2]C(N)C(=O)OC + Clc1cc[c]cc1	105.1
C-Cl	COC(=O)C(N)Cc1cc[c]cc1 + chlorine atom ([Cl])	97.1
C-H	[CH2]OC(=O)C(N)Cc1ccc(Cl)cc1 + hydrogen atom ([H])	99.4
C-H	COC(=O)[C](N)Cc1ccc(Cl)cc1 + hydrogen atom ([H])	80.2
N-H	COC(=O)C([NH])Cc1ccc(Cl)cc1 + hydrogen atom ([H])	101.7
C-H	COC(=O)C(N)[CH]c1ccc(Cl)cc1 + hydrogen atom ([H])	91.1
C-H	COC(=O)C(N)Cc1[c]cc(Cl)cc1 + hydrogen atom ([H])	112.7
C-H	COC(=O)C(N)Cc1c[c]c(Cl)cc1 + hydrogen atom ([H])	114.3

**CC(=O)OCN(C)[N+](=O)[O-]**

bond	radicals formed	enthalpy of homolysis (kcal/mol)
C-C	methyl radical ([CH3]) + CN(CO[C]=O)[N+](=O)[O-]	95.5
C-O	acetyl radical (C[C]=O) + CN(C[O])[N+](=O)[O-]	99.6
C-O	CC([O])=O + [CH2]N(C)[N+](=O)[O-]	83.2
C-N	[CH2]OC(C)=O + C[N][N+](=O)[O-]	86.5
C-N	CC(=O)OC[N][N+](=O)[O-] + methyl radical ([CH3])	88.7
C-H	[CH2]C(=O)OCN(C)[N+](=O)[O-] + hydrogen atom ([H])	98.6
C-H	CC(=O)O[CH]N(C)[N+](=O)[O-] + hydrogen atom ([H])	98.6
C-H	[CH2]N(COC(C)=O)[N+](=O)[O-] + hydrogen atom ([H])	95.3
N-N	C[N]COC(C)=O + O=[N+][O-]	47.7

**C#Cc1cc(N(C)C)cc(F)n1**

bond	radicals formed	enthalpy of homolysis (kcal/mol)
C-C	[C]#C + CN(C)c1c[c]nc(F)c1	134.1
C-N	C#Cc1c[c]cc(F)n1 + C[N]C	99.3
C-N	C#Cc1cc([N]C)cc(F)n1 + methyl radical ([CH3])	76.5
C-F	C#Cc1cc(N(C)C)c[c]n1 + fluorine atom ([F])	126.6
C-H	[C]#Cc1cc(N(C)C)cc(F)n1 + hydrogen atom ([H])	132.2
C-H	C#Cc1[c]c(N(C)C)cc(F)n1 + hydrogen atom ([H])	114.0
C-H	C#Cc1cc(N([CH2])C)cc(F)n1 + hydrogen atom ([H])	91.2
C-H	C#Cc1cc(N(C)C)[c]c(F)n1 + hydrogen atom ([H])	114.5

**C=CC(NC(C)=O)OC=CC(F)F**

bond	radicals formed	enthalpy of homolysis (kcal/mol)
C-C	vinyl radical ([CH]=C) + CC(=O)N[CH]OC=CC(F)F	98.9
C-N	C=C[CH]OC=CC(F)F + CC([NH])=O	83.5
C-N	C=CC([NH])OC=CC(F)F + acetyl radical (C[C]=O)	98.2
C-C	C=CC(N[C]=O)OC=CC(F)F + methyl radical ([CH3])	89.7
C-O	C=C[CH]NC(C)=O + [O]C=CC(F)F	51.5
C-O	C=CC([O])NC(C)=O + [CH]=CC(F)F	103.4
C-C	[CH]=COC(C=C)NC(C)=O + F[CH]F	108.8
C-F	C=CC(NC(C)=O)OC=C[CH]F + fluorine atom ([F])	106.2
C-H	[CH]=CC(NC(C)=O)OC=CC(F)F + hydrogen atom ([H])	112.2
C-H	C=[C]C(NC(C)=O)OC=CC(F)F + hydrogen atom ([H])	110.9
C-H	C=C[C](NC(C)=O)OC=CC(F)F + hydrogen atom ([H])	87.4
N-H	C=CC([N]C(C)=O)OC=CC(F)F + hydrogen atom ([H])	110.4
C-H	[CH2]C(=O)NC(C=C)OC=CC(F)F + hydrogen atom ([H])	98.5
C-H	C=CC(NC(C)=O)O[C]=CC(F)F + hydrogen atom ([H])	109.5
C-H	C=CC(NC(C)=O)OC=[C]C(F)F + hydrogen atom ([H])	115.4
C-H	C=CC(NC(C)=O)OC=C[C](F)F + hydrogen atom ([H])	92.9

**OCOCBr**

bond	radicals formed	enthalpy of homolysis (kcal/mol)
C-O	hydroxyl radical ([OH]) + [CH2]OCBr	99.1
C-O	[CH2]O + [O]CBr	89.3
C-O	[O]CO + [CH2]Br	85.6
C-Br	[CH2]OCO + bromine atom ([Br])	69.5
O-H	[O]COCBr + hydrogen atom ([H])	104.9
C-H	O[CH]OCBr + hydrogen atom ([H])	98.1
C-H	OCO[CH]Br + hydrogen atom ([H])	97.6